## Calculated isomers (isolated molecules, 298.15 K, from a machine-learned potential, ±0.01 eV)

### C11H20N2OS

isomer	relative enthalpy (eV)
C1CC[C@H]2NCO[C@@H]3NCSC[C@H]3[C@H]2C1	0.000
C1CC[C@H]2NCO[C@H]3NCSC[C@@H]3[C@H]2C1	0.171
C1CC[C@H]2NCO[C@H]3NCSC[C@@H]3[C@@H]2C1	0.237
C1CC[C@H]2NCO[C@H]3NCSC[C@H]3[C@@H]2C1	0.314

### C9H15BO3

isomer	relative enthalpy (eV)
C=C[C@H](C[C@@H](C=C)C(C)=O)B(O)O	0.000
C=C[C@@H](C[C@@H](C=C)B(O)O)C(C)=O	0.091

### C14H20

isomer	relative enthalpy (eV)
C[C@H]1CCCC[C@@H]1Cc1ccccc1	0.000
C[C@H]1CCCC[C@H]1Cc1ccccc1	0.060

### C7H12F3NO2

isomer	relative enthalpy (eV)
CO[C@H]1NCCC[C@H]1OC(F)(F)F	0.000
CO[C@H]1NCCC[C@@H]1OC(F)(F)F	0.016